## Heats of reaction (calculated, isolated molecules, 298.15 K, machine-learned potential, ±4 kJ/mol)

reaction: ΔH (kJ/mol) | Gibbs energy of reaction (kJ/mol)
CN(C)c1c[nH]c2cc(Cl)ccc12 + chlorine (ClCl) -> CN(C)c1c[nH]c2cc(Cl)c(Cl)cc12 + hydrogen chloride (Cl): -113 | -110
CN(C)c1c[nH]c2cc(F)ccc12 + nitric acid (O[N+](=O)[O-]) -> CN(C)c1c[nH]c2cc(F)cc([N+](=O)[O-])c12 + water (O): -102 | -95
CN(C)c1c[nH]c2cc(N)ccc12 + chlorine (ClCl) -> CN(C)c1c[nH]c2cc(N)c(Cl)cc12 + hydrogen chloride (Cl): -127 | -124
CN(C)c1c[nH]c2cc(O)ccc12 + nitric acid (O[N+](=O)[O-]) -> CN(C)c1c([N+](=O)[O-])[nH]c2cc(O)ccc12 + water (O): -120 | -113
CN(C)c1c[nH]c2cc(S(C)(=O)=O)ccc12 + chlorine (ClCl) -> CN(C)c1c[nH]c2cc(S(C)(=O)=O)c(Cl)cc12 + hydrogen chloride (Cl): -106 | -103
CN(C)c1c[nH]c2cc([N+](=O)[O-])ccc12 + nitric acid (O[N+](=O)[O-]) -> CN(C)c1c[nH]c2cc([N+](=O)[O-])cc([N+](=O)[O-])c12 + water (O): -96 | -90
CN(C)c1ccc2c(Br)c[nH]c2c1 + hydrogen chloride (Cl) -> CN(C)c1ccc2c(Cl)c[nH]c2c1 + hydrogen bromide (Br): 7 | 7
CN(C)c1ccc2c(C#N)c[nH]c2c1 + chlorine (ClCl) -> CN(CCl)c1ccc2c(C#N)c[nH]c2c1 + hydrogen chloride (Cl): -140 | -137
CN(C)c1ccc2c(C(=O)O)c[nH]c2c1 + methane (C) -> Cc1c[nH]c2cc(N(C)C)ccc12 + formic acid (O=CO): 55 | 44
CN(C)c1ccc2c(C(F)(F)F)c[nH]c2c1 + chlorine (ClCl) -> CN(C)c1cc(Cl)c2c(C(F)(F)F)c[nH]c2c1 + hydrogen chloride (Cl): -117 | -113
CN(C)c1ccc2c(C3CC3)c[nH]c2c1 + chlorine (ClCl) -> CN(C)c1ccc2c(C3CC3Cl)c[nH]c2c1 + hydrogen chloride (Cl): -118 | -116
CN(C)c1ccc2c(C=O)c[nH]c2c1 + hydrogen peroxide (OO) -> CN(C)c1ccc2c(C(=O)O)c[nH]c2c1 + water (O): -365 | -360